# Vibrations (calculated, gas phase, harmonic)

## C#C[C@H]1NC(=O)[C@@H]1S, C5H5NOS

Harmonic vibrations (cm^-1): 51, 118, 157, 196, 222, 265, 385, 432, 498, 560, 624, 658, 675, 717, 803, 906, 976, 992, 1038, 1062, 1158, 1173, 1247, 1274, 1367, 1385, 1868, 2177, 2696, 3086, 3123, 3461, 3629
Zero-point energy: 233.2 kJ/mol
Entropy at 298.15 K (vibrations below 60 cm^-1 counted as 60): 379.7 J/(mol K)
Rotational constants (GHz): 2.377, 1.352, 0.952

## C#CC[C@H]1C=C(C)C1, C8H10

Harmonic vibrations (cm^-1): 66, 96, 147, 173, 267, 341, 354, 359, 433, 501, 640, 645, 666, 787, 826, 907, 924, 958, 992, 1002, 1004, 1048, 1098, 1132, 1208, 1219, 1233, 1243, 1303, 1327, 1376, 1414, 1474, 1486, 1486, 1494, 1688, 2172, 3033, 3036, 3046, 3060, 3081, 3095, 3100, 3124, 3185, 3466
Zero-point energy: 399.0 kJ/mol
Entropy at 298.15 K (vibrations below 60 cm^-1 counted as 60): 378.5 J/(mol K)
Rotational constants (GHz): 6.398, 1.019, 0.936